**Conformers, calculated (isolated molecules, atoms numbered as in the SMILES, hydrogens last, machine-learned potential, ±0.4 kJ/mol)**

N[C@@H]1C[C@H](NO)CO1

| conformer | shape | ΔE (kJ/mol) |
| --- | --- | --- |
| 1 | H9-N1-C2-C3 58°; C3-C4-N5-O6 53°; C4-N5-O6-H16 123° | 0.00 |
| 2 | H9-N1-C2-C3 -70°; C3-C4-N5-O6 -173°; C4-N5-O6-H16 -124° | 0.95 |
| 3 | H9-N1-C2-C3 59°; C3-C4-N5-O6 172°; C4-N5-O6-H16 128° | 3.46 |
| 4 | H9-N1-C2-C3 61°; C3-C4-N5-O6 -46°; C4-N5-O6-H16 -126° | 5.77 |
| 5 | H9-N1-C2-C3 -179°; C3-C4-N5-O6 77°; C4-N5-O6-H16 -125° | 5.88 |

C#Cc1ccc(C2CC2)cc1

| conformer | shape | ΔE (kJ/mol) |
| --- | --- | --- |
| 1 | C5-C6-C7-C8 35° | 0.00 |
| 2 | C5-C6-C7-C8 55° | 4.44 |

OCCCONc1nc(C(F)(F)F)no1

| conformer | shape | ΔE (kJ/mol) |
| --- | --- | --- |
| 1 | H16-O1-C2-C3 178°; O1-C2-C3-C4 -82°; C2-C3-C4-O5 46°; C3-C4-O5-N6 61°; C4-O5-N6-C7 133°; hydrogen bond N6-H···O1 2.06 Å | 0.00 |
| 2 | H16-O1-C2-C3 72°; O1-C2-C3-C4 -69°; C2-C3-C4-O5 76°; C3-C4-O5-N6 -164°; C4-O5-N6-C7 106°; hydrogen bond O1-H···N8 2.14 Å | 0.76 |
| 3 | H16-O1-C2-C3 -92°; O1-C2-C3-C4 56°; C2-C3-C4-O5 60°; C3-C4-O5-N6 -168°; C4-O5-N6-C7 109° | 1.90 |
| 4 | H16-O1-C2-C3 65°; O1-C2-C3-C4 72°; C2-C3-C4-O5 -65°; C3-C4-O5-N6 85°; C4-O5-N6-C7 135°; hydrogen bond N6-H···O1 1.98 Å | 2.71 |
| 5 | H16-O1-C2-C3 176°; O1-C2-C3-C4 177°; C2-C3-C4-O5 66°; C3-C4-O5-N6 -177°; C4-O5-N6-C7 113° | 8.12 |

O=C[C@@H](F)Cc1ccco1

| conformer | shape | ΔE (kJ/mol) |
| --- | --- | --- |
| 1 | O1-C2-C3-F4 -174°; C2-C3-C5-C6 174°; C3-C5-C6-C7 116° | 0.00 |
| 2 | O1-C2-C3-F4 -175°; C2-C3-C5-C6 -60°; C3-C5-C6-C7 88° | 1.80 |
| 3 | O1-C2-C3-F4 -172°; C2-C3-C5-C6 173°; C3-C5-C6-C7 -97° | 3.48 |
| 4 | O1-C2-C3-F4 -133°; C2-C3-C5-C6 81°; C3-C5-C6-C7 -99° | 5.08 |
| 5 | O1-C2-C3-F4 141°; C2-C3-C5-C6 64°; C3-C5-C6-C7 96° | 5.44 |

O=C(O)N(CCl)C(F)F

| conformer | shape | ΔE (kJ/mol) |
| --- | --- | --- |
| 1 | O1-C2-O3-H10 1°; O1-C2-N4-C5 -174°; C2-N4-C5-Cl6 78°; C2-N4-C7-F8 -119° | 0.00 |
| 2 | O1-C2-O3-H10 0°; O1-C2-N4-C5 4°; C2-N4-C5-Cl6 82°; C2-N4-C7-F8 129° | 2.33 |
| 3 | O1-C2-O3-H10 -1°; O1-C2-N4-C5 5°; C2-N4-C5-Cl6 94°; C2-N4-C7-F8 67° | 12.72 |
| 4 | O1-C2-O3-H10 1°; O1-C2-N4-C5 -172°; C2-N4-C5-Cl6 86°; C2-N4-C7-F8 -55° | 18.80 |
| 5 | O1-C2-O3-H10 -157°; O1-C2-N4-C5 -166°; C2-N4-C5-Cl6 -74°; C2-N4-C7-F8 127° | 20.82 |

C=C/C=C/OCc1ccco1

| conformer | shape | ΔE (kJ/mol) |
| --- | --- | --- |
| 1 | C1-C2-C3-C4 178°; C3-C4-O5-C6 -1°; C4-O5-C6-C7 71°; O5-C6-C7-C8 50° | 0.00 |
| 2 | C1-C2-C3-C4 180°; C3-C4-O5-C6 -1°; C4-O5-C6-C7 -179°; O5-C6-C7-C8 0° | 0.10 |
| 3 | C1-C2-C3-C4 180°; C3-C4-O5-C6 -2°; C4-O5-C6-C7 -79°; O5-C6-C7-C8 107° | 0.44 |
| 4 | C1-C2-C3-C4 -180°; C3-C4-O5-C6 -166°; C4-O5-C6-C7 74°; O5-C6-C7-C8 95° | 2.72 |
| 5 | C1-C2-C3-C4 179°; C3-C4-O5-C6 172°; C4-O5-C6-C7 177°; O5-C6-C7-C8 -4° | 8.18 |